Conformers of C1CCC(O[C@@H]2CN[C@@H]3OCNC[C@@]34CCO[C@@H]24)C1, computed (isolated molecules, atoms numbered as in the SMILES, hydrogens last, machine-learned potential, ±0.4 kJ/mol):

conformer  shape                                                                                                                                                                                                 energy above the lowest (kJ/mol)
1          C3-C4-O5-C6 82°; C4-O5-C6-C7 87°; O5 on C6 equatorial; O10 on C9 axial; C13 on C14 equatorial; C15 on C14 axial; O17 on C18 equatorial; N8 on C9 equatorial; C15 on C14 equatorial; C18 on C14 axial  0.0
2          C3-C4-O5-C6 -160°; C4-O5-C6-C7 -158°                                                                                                                                                                  5.8
3          C3-C4-O5-C6 -82°; C4-O5-C6-C7 -87°                                                                                                                                                                    8.8
4          C3-C4-O5-C6 -83°; C4-O5-C6-C7 -88°                                                                                                                                                                    9.5
5          C3-C4-O5-C6 -172°; C4-O5-C6-C7 -100°                                                                                                                                                                  14.1